Bonds broken and formed, computed (gas phase, 298.15 K, bond dissociation enthalpies in kcal/mol, machine-learned potential, ±0.4 kcal/mol):

CC(O)Cl + Br -> CC(O)(Cl)Br + [H][H]; broken C-H in CC(O)Cl 94.7, Br-H in Br 87.2; formed C-Br in CC(O)(Cl)Br 64.0, H-H in [H][H] 104.1; ΔH 181.9 - 168.1 = 13.8 kcal/mol

CC(O)F + OO -> CO + OC(O)F; broken C-C in CC(O)F 93.2, O-O in OO 50.1; formed C-O in CO 91.8, C-O in OC(O)F 106.0; ΔH 143.3 - 197.8 = -54.5 kcal/mol

CC(O)P(C)C + Br -> CC(Br)P(C)C + O; broken C-O in CC(O)P(C)C 89.4, Br-H in Br 87.2; formed C-Br in CC(Br)P(C)C 67.5, O-H in O 118.6; ΔH 176.6 - 186.1 = -9.5 kcal/mol

CC(O)S + OO -> OC(O)S + CO; broken C-C in CC(O)S 85.0, O-O in OO 50.1; formed C-O in OC(O)S 94.5, C-O in CO 91.8; ΔH 135.1 - 186.3 = -51.2 kcal/mol